Computed electron affinities of radicals (isolated molecules, 298.15 K, machine-learned potential, ±2 kJ/mol)

{"radical": "CC(=O)CC[CH]C(=O)O", "anion": "CC(=O)CC[CH-]C(=O)O", "electron_affinity_kj_per_mol": 189}
{"radical": "[CH2]C(=O)NCNS(=O)(=O)CCC", "anion": "[CH2-]C(=O)NCNS(=O)(=O)CCC", "electron_affinity_kj_per_mol": 203}
{"radical": "O=C([C]1CCC1)C(=O)c1ccncc1", "anion": "O=C(C(=O)[C-]1CCC1)c1ccncc1", "electron_affinity_kj_per_mol": 228}
{"radical": "CC(=O)[CH]CC(=O)C(=O)Cc1ccncc1", "anion": "CC(=O)[CH-]CC(=O)C(=O)Cc1ccncc1", "electron_affinity_kj_per_mol": 266}
{"radical": "[CH2]C(=O)CCCC(=O)O", "anion": "[CH2-]C(=O)CCCC(=O)O", "electron_affinity_kj_per_mol": 268}
{"radical": "[CH2]C(=O)CCC(=O)C(=O)Cc1ccncc1", "anion": "[CH2-]C(=O)CCC(=O)C(=O)Cc1ccncc1", "electron_affinity_kj_per_mol": 280}
{"radical": "CC(=O)CCC(=O)C(=O)[CH]c1ccncc1", "anion": "CC(=O)CCC(=O)C(=O)[CH-]c1ccncc1", "electron_affinity_kj_per_mol": 286}
{"radical": "CC(=O)C[CH]C(=O)C(=O)Cc1ccncc1", "anion": "CC(=O)C[CH-]C(=O)C(=O)Cc1ccncc1", "electron_affinity_kj_per_mol": 289}
{"radical": "CCCS(=O)(=O)NC[N]C(C)=O", "anion": "CCCS(=O)(=O)NC[N-]C(C)=O", "electron_affinity_kj_per_mol": 322}
{"radical": "CCCS(=O)(=O)[N]CNC(C)=O", "anion": "CCCS(=O)(=O)[N-]CNC(C)=O", "electron_affinity_kj_per_mol": 332}
{"radical": "CC(=O)CCCC([O])=O", "anion": "CC(=O)CCCC(=O)[O-]", "electron_affinity_kj_per_mol": 350}